Computed proton affinities of CC(C)CC=CC(=O)CC(F)(F)F (gas phase, 298.15 K, ±0.6 kcal/mol)

ion formed                   atom  proton affinity (kcal/mol)
CC(C)CC=CC(=[OH+])CC(F)(F)F  O     200.2